# Electron affinities of radicals (computed, gas phase, 298.15 K, machine-learned potential, ±1.8 kJ/mol)

radical: anion, electron affinity (kJ/mol)
- [NH]C(=O)NC1CC1: [NH-]C(=O)NC1CC1, 249
- NC(=O)[N]C1CC1: NC(=O)[N-]C1CC1, 212